Computed positions (Å) and forces (eV/Å, ±0.009), distorted molecules. Atoms in the order of the SMILES, hydrogens last

# COC(=O)/C=C(/C)NC(C)=O

Energy above the relaxed shape: 3.315 eV

atom  x (Å)   y (Å)   z (Å)   Fx (eV/Å)  Fy (eV/Å)  Fz (eV/Å)
C1    3.313   0.751   -2.012  7.177      2.069      0.391
O2    2.069   0.445   -2.128  -1.900     0.398      -7.623
C3    1.352   0.427   -1.145  -6.465     -3.270     2.379
O4    1.794   0.372   -0.053  1.572      1.031      4.417
C5    -0.069  0.037   -1.460  0.455      1.631      2.289
C6    -1.038  -0.107  -0.446  3.763      -0.347     -6.749
C7    -2.330  -0.412  -0.957  -5.458     -1.511     5.248
N8    -0.622  -0.230  0.769   -2.887     0.212      6.185
C9    -1.535  -0.267  1.851   -1.646     -3.083     3.549
C10   -0.787  -0.335  3.270   -0.852     3.912      -2.926
O11   -2.770  -0.511  1.946   2.960      1.258      -2.064
H12   3.517   1.698   -1.399  -0.400     -1.046     -1.110
H13   3.799   -0.020  -1.459  0.739      -0.607     0.669
H14   3.878   0.763   -3.001  -1.252     0.363      1.085
H15   -0.278  0.051   -2.491  -0.742     -0.059     -0.876
H16   -3.157  0.211   -0.464  1.252      -0.097     -0.731
H17   -2.865  -1.399  -0.577  1.796      1.330      -0.853
H18   -2.423  -0.320  -1.952  -0.002     0.229      -3.382
H19   0.284   -0.013  1.133   0.816      0.160      -1.074
H20   -0.067  0.524   3.100   -0.232     -1.149     1.323
H21   -0.382  -1.250  3.512   1.354      -1.942     -0.113
H22   -1.534  -0.142  4.028   -0.050     0.517      -0.036

# N#CC1=C[C@H]1S

Energy above the relaxed shape: 4.946 eV

atom  x (Å)   y (Å)   z (Å)   Fx (eV/Å)  Fy (eV/Å)  Fz (eV/Å)
N1    -2.373  -1.913  0.907   6.293      4.504      -2.156
C2    -1.366  -1.241  0.569   -6.086     -4.410     2.503
C3    -0.127  -0.673  0.202   -28.998    2.307      13.543
C4    0.800   -0.773  -0.292  33.115     -7.954     -16.483
C5    0.670   0.577   -0.047  -0.711     3.518      4.808
S6    0.302   1.820   -1.134  -1.502     2.260      -1.751
H7    1.833   -1.466  -0.705  -3.687     1.821      1.084
H8    0.999   1.007   0.940   0.289      -0.692     -1.094
H9    -0.710  2.596   -0.488  1.288      -1.355     -0.454

# C=CC/N=C\C=C/c1ccc(Cl)cc1

Energy above the relaxed shape: 2.367 eV

atom  x (Å)   y (Å)   z (Å)   Fx (eV/Å)  Fy (eV/Å)  Fz (eV/Å)
C1    -0.509  -4.237  -0.426  0.462      5.167      3.486
C2    0.609   -4.113  0.261   1.567      -0.257     1.303
C3    0.972   -3.022  1.279   0.202      0.477      -3.816
N4    -0.065  -2.080  1.389   -1.014     -3.128     4.073
C5    -0.185  -1.075  0.739   -0.505     5.314      -4.650
C6    0.675   -0.700  -0.527  -0.972     -1.771     2.859
C7    0.666   0.533   -1.033  2.739      -1.262     -2.668
C8    0.074   1.784   -0.588  1.731      -2.802     0.812
C9    -0.306  2.624   -1.565  -1.685     2.887      -0.881
C10   -0.898  3.827   -1.199  0.684      -1.326     0.273
C11   -1.038  4.089   0.171   -3.395     6.762      -6.671
Cl12  -1.790  5.641   0.571   0.161      -0.398     0.026
C13   -0.689  3.298   1.053   4.193      -5.852     9.653
C14   0.024   2.123   0.736   -0.861     -1.135     1.329
H15   -0.677  -4.970  -1.029  -1.018     -4.278     -3.596
H16   -1.221  -3.420  -0.307  -0.177     -0.484     -0.192
H17   1.411   -4.850  0.191   -0.272     -0.082     -0.134
H18   1.232   -3.424  2.188   0.166      -1.095     2.149
H19   1.891   -2.538  0.915   0.111      -0.103     -0.071
H20   -1.056  -0.335  0.908   1.196      -1.264     -0.028
H21   1.250   -1.616  -0.864  -0.619     1.690      -0.283
H22   1.341   0.560   -1.985  -1.406     0.516      1.492
H23   -0.221  2.370   -2.599  0.131      -0.173     -0.416
H24   -1.237  4.489   -1.934  -0.426     0.981      -0.712
H25   -0.678  3.490   2.192   -0.565     0.158      -2.071
H26   0.360   1.378   1.537   -0.426     1.459      -1.271